## Calculated vibrations (gas phase, harmonic)

### CC(=O)c1cccc(OCN)c1, C9H11NO2

Harmonic vibrations (cm^-1): 45, 65, 93, 148, 168, 181, 228, 269, 333, 389, 397, 427, 471, 513, 529, 591, 600, 643, 704, 707, 801, 806, 872, 910, 914, 946, 984, 994, 1006, 1020, 1047, 1095, 1118, 1153, 1181, 1234, 1286, 1300, 1318, 1361, 1393, 1395, 1422, 1478, 1479, 1488, 1523, 1524, 1638, 1645, 1680, 1742, 3049, 3079, 3120, 3150, 3167, 3191, 3207, 3215, 3216, 3537, 3627
Zero-point energy: 495.3 kJ/mol
Entropy at 298.15 K (vibrations below 60 cm^-1 counted as 60): 440.8 J/(mol K)
Rotational constants (GHz): 1.448, 0.649, 0.466

### CC(=O)c1cccc(OCS)c1, C9H10O2S

Harmonic vibrations (cm^-1): 41, 57, 68, 150, 168, 174, 219, 230, 296, 349, 373, 427, 468, 491, 521, 574, 596, 641, 701, 704, 727, 797, 805, 882, 907, 915, 990, 994, 1013, 1047, 1055, 1085, 1094, 1118, 1181, 1238, 1288, 1299, 1316, 1349, 1376, 1394, 1475, 1478, 1488, 1495, 1523, 1640, 1646, 1742, 2712, 3048, 3080, 3120, 3156, 3167, 3193, 3208, 3216, 3218
Zero-point energy: 447.0 kJ/mol
Entropy at 298.15 K (vibrations below 60 cm^-1 counted as 60): 452.2 J/(mol K)
Rotational constants (GHz): 1.221, 0.528, 0.394

### CC(C)(C)COc1cccc(-c2ccccc2)c1, C17H20O

Harmonic vibrations (cm^-1): 32, 34, 56, 62, 97, 127, 142, 190, 213, 248, 259, 265, 269, 295, 308, 339, 359, 392, 413, 421, 455, 464, 497, 540, 603, 618, 622, 634, 709, 711, 732, 771, 781, 805, 860, 872, 902, 908, 936, 950, 952, 957, 963, 970, 988, 989, 1005, 1011, 1018, 1043, 1052, 1072, 1090, 1092, 1100, 1111, 1172, 1179, 1201, 1238, 1248, 1262, 1291, 1309, 1313, 1330, 1338, 1349, 1362, 1401, 1403, 1411, 1436, 1455, 1485, 1488, 1493, 1495, 1502, 1513, 1516, 1524, 1529, 1543, 1622, 1641, 1646, 1654, 2990, 3025, 3029, 3033, 3040, 3098, 3102, 3102, 3109, 3124, 3127, 3176, 3180, 3184, 3190, 3197, 3199, 3208, 3209, 3214
Zero-point energy: 856.5 kJ/mol
Entropy at 298.15 K (vibrations below 60 cm^-1 counted as 60): 547.6 J/(mol K)
Rotational constants (GHz): 0.765, 0.194, 0.164